Geometry (calculated, isolated molecules, Å, at the energy minimum):

17
C7H7NOS
H 0.415 2.627 2.783
H -1.016 1.597 2.473
O 1.904 0.981 1.614
C 0.912 -0.683 -0.382
C 0.728 1.107 1.343
H 1.956 -0.754 -0.111
H 2.401 -2.488 -1.671
S 1.224 -2.693 -2.268
C -1.022 -1.310 -1.633
H -0.563 2.802 1.297
N -1.191 0.418 0.028
C -1.729 -0.355 -0.917
H -2.783 -0.207 -1.113
C 0.110 0.242 0.277
C 0.336 -1.483 -1.362
H -1.521 -1.905 -2.384
C -0.161 2.102 2.028

Structure: CC(=O)c1cc(S)ccn1

22
C7H12ClNO
H 1.817 -0.231 -0.547
H -1.688 -0.450 -2.114
O 0.195 -0.853 1.824
C 1.457 1.501 0.651
H -0.131 -1.240 -2.321
N 2.488 1.059 1.584
Cl -2.921 0.298 0.474
C 0.953 0.329 -0.170
C 0.021 0.677 -1.329
H -0.688 1.440 -1.004
C -2.257 -1.359 0.318
C -0.872 -1.355 -0.293
H 0.560 1.062 -2.192
H -2.960 -1.913 -0.297
H 2.069 0.438 2.264
H -2.227 -1.773 1.321
H 0.594 1.976 1.135
C -0.725 -0.632 -1.640
H -0.570 -2.404 -0.363
C 0.129 -0.658 0.633
H 1.896 2.237 -0.024
H 2.860 1.850 2.092

Structure: NC[C@@H]1CC[C@H](CCl)C1=O

28
C8H15N3OSi
H 2.134 2.656 1.467
C 1.169 2.545 1.963
H 0.667 2.824 -1.282
C 0.548 0.028 0.378
C 0.108 -2.071 -1.003
O 0.762 -0.651 1.616
H 1.315 1.926 2.847
C 0.120 -3.950 -2.405
C -0.276 2.758 -0.736
H -0.690 -0.152 -1.390
N 1.681 -3.756 -0.741
C -0.416 -0.748 -0.515
H -2.499 1.199 1.018
C -0.466 -2.753 -2.068
Si -0.083 1.757 0.833
H -1.319 -2.359 -2.602
N 1.165 -2.592 -0.369
H -2.074 2.532 2.086
C -1.729 1.575 1.694
H 1.198 -1.481 1.388
H -1.340 -0.936 0.041
H -1.642 0.879 2.529
H 1.501 0.134 -0.159
N 1.179 -4.439 -1.745
H -1.023 2.329 -1.406
H -0.238 -4.564 -3.220
H -0.593 3.776 -0.503
H 0.841 3.535 2.284

Structure: C[Si](C)(C)[C@@H](O)Cc1ccnnn1